Vibrations of C=C[C@@H](N/C=C/C#N)c1ccco1, C10H10N2O (calculated, isolated molecules, harmonic):

Frequencies (harmonic, cm-1): 36, 39, 81, 92, 123, 140, 194, 203, 236, 317, 343, 380, 400, 498, 518, 556, 610, 612, 676, 693, 759, 771, 833, 853, 888, 896, 925, 958, 973, 974, 1006, 1019, 1032, 1059, 1103, 1139, 1170, 1219, 1256, 1260, 1317, 1327, 1337, 1348, 1371, 1426, 1444, 1525, 1544, 1640, 1688, 1701, 2266, 2982, 3155, 3170, 3195, 3216, 3252, 3262, 3272, 3293, 3658
Zero-point energy: 113.3 kcal/mol
Entropy at 298.15 K (vibrations below 60 cm^-1 counted as 60): 466.6 J/(mol K)
Rotational constants (GHz): 1.849, 0.388, 0.337